Calculated enthalpies of isomers (isolated molecules, 298.15 K, machine-learned potential, ±1.2 kJ/mol)

C5H7F3O3S:

isomer: enthalpy above the lowest of these (kJ/mol)
CS(=O)(=O)[C@@H](O)/C=C\C(F)(F)F: 20
CS(=O)(=O)[C@@H](O)/C=C/C(F)(F)F: 0

C12H13Br2FN4O2:

CC(=O)N[C@@]1(F)C[C@@]2(C)O[C@@]2(Nc2cnc(Br)nc2Br)C1: 9
CC(=O)N[C@@]1(F)C[C@]2(C)O[C@]2(Nc2cnc(Br)nc2Br)C1: 0

C11H12BNO4:

O=C1NC(=O)[C@H](B(O)O)[C@@H]1Cc1ccccc1: 6
O=C1NC(=O)[C@@H](B(O)O)[C@@H]1Cc1ccccc1: 0

C20H27N3S:

CNc1cc(C#C/N=C/[C@@H]2CC[C@@H](C)CCSC2)cc2c1NCC2: 6
CNc1cc(C#C/N=C/[C@@H]2CC[C@H](C)CCSC2)cc2c1NCC2: 1
CNc1cc(C#C/N=C\[C@@H]2CC[C@@H](C)CCSC2)cc2c1NCC2: 1
CNc1cc(C#C/N=C\[C@@H]2CC[C@H](C)CCSC2)cc2c1NCC2: 0

C18H29N3OSi:

CCO[C@@H]([C@H](CC)c1cc[nH]c1)[C@@H](c1cccnn1)[Si](C)(C)C: 12
CCO[C@H]([C@@H](c1cccnn1)[Si](C)(C)C)[C@@H](CC)c1cc[nH]c1: 8
CCO[C@@H]([C@@H](c1cccnn1)[Si](C)(C)C)[C@@H](CC)c1cc[nH]c1: 5
CCO[C@@H]([C@@H](CC)c1cc[nH]c1)[C@H](c1cccnn1)[Si](C)(C)C: 0

C9H16N2:

C/N=C(/CCC#N)C(C)(C)C: 14
C/N=C(\CCC#N)C(C)(C)C: 0